Bond dissociation enthalpies of C=Cc1nnc(F)[nH]1 (computed, isolated molecules, 298.15 K, some bonds left out, ±0.5 kcal/mol)

{"bond": "C-C", "radicals_formed": "[CH]=C (vinyl radical) + Fc1nn[c][nH]1", "bond_dissociation_enthalpy_kcal_per_mol": 124.4}
{"bond": "C-F", "radicals_formed": "C=Cc1nn[c][nH]1 + [F] (fluorine atom)", "bond_dissociation_enthalpy_kcal_per_mol": 128.9}
{"bond": "C-H", "radicals_formed": "[CH]=Cc1nnc(F)[nH]1 + [H] (hydrogen atom)", "bond_dissociation_enthalpy_kcal_per_mol": 110.9}
{"bond": "N-H", "radicals_formed": "C=CC1=NN=C(F)[N]1 + [H] (hydrogen atom)", "bond_dissociation_enthalpy_kcal_per_mol": 89.8}